# Computed proton affinities (isolated molecules, 298.15 K, machine-learned potential, ±2 kJ/mol)

## N#Cc1ccc(C[SiH3])cc1

{"ion_formed": "[NH+]#Cc1ccc(C[SiH3])cc1", "atom": "N", "proton_affinity_kj_per_mol": 828}

## CC(=O)Oc1cc(S)no1

{"ion_formed": "CC(=O)Oc1cc(S)[nH+]o1", "atom": "N", "proton_affinity_kj_per_mol": 874}
{"ion_formed": "CC(=[OH+])Oc1cc(S)no1", "atom": "O", "proton_affinity_kj_per_mol": 784}
{"ion_formed": "CC(=O)Oc1cc([SH2+])no1", "atom": "S", "proton_affinity_kj_per_mol": 745}

## CC(=O)Oc1cnc(C(N)=O)nc1

{"ion_formed": "CC(=O)Oc1cnc(C(N)=O)[nH+]c1", "atom": "N", "proton_affinity_kj_per_mol": 929}
{"ion_formed": "CC(=O)Oc1cnc(C(N)=[OH+])nc1", "atom": "O", "proton_affinity_kj_per_mol": 927}
{"ion_formed": "CC(=[OH+])Oc1cnc(C(N)=O)nc1", "atom": "O", "proton_affinity_kj_per_mol": 774}

## O=C(O)CC(=O)c1cccc(CO)c1

{"ion_formed": "O=C(O)CC(=[OH+])c1cccc(CO)c1", "atom": "O", "proton_affinity_kj_per_mol": 902}
{"ion_formed": "O=C(O)CC(=O)c1cccc(C[OH2+])c1", "atom": "O", "proton_affinity_kj_per_mol": 831}

## C=CC(C)OC(=O)CCOC

{"ion_formed": "C=CC(C)OC(=[OH+])CCOC", "atom": "O", "proton_affinity_kj_per_mol": 902}

## CN(CS(C)(=O)=O)C(=O)CC#N

{"ion_formed": "CN(CS(C)(=O)=O)C(=[OH+])CC#N", "atom": "O", "proton_affinity_kj_per_mol": 856}
{"ion_formed": "CN(CS(C)(=O)=O)C(=O)CC#[NH+]", "atom": "N", "proton_affinity_kj_per_mol": 794}

## C#CN1CC(c2ccccc2)CC1=O

{"ion_formed": "C#CN1CC(c2ccccc2)CC1=[OH+]", "atom": "O", "proton_affinity_kj_per_mol": 884}

## C#CCSCF

{"ion_formed": "C#CC[SH+]CF", "atom": "S", "proton_affinity_kj_per_mol": 783}